Electron affinities of radicals, computed (isolated molecules, 298.15 K, from a machine-learned potential, ±0.4 kcal/mol)

{"radical": "CCCC([NH])CO", "anion": "CCCC([NH-])CO", "electron_affinity_kcal_per_mol": 35.4}
{"radical": "CN(C)CC(CN)C[O]", "anion": "CN(C)CC(CN)C[O-]", "electron_affinity_kcal_per_mol": 47.4}
{"radical": "CCCC(N)C[O]", "anion": "CCCC(N)C[O-]", "electron_affinity_kcal_per_mol": 47.8}